**Geometry, calculated (gas phase, Å, at the energy minimum)**

CC(=O)O/C=C(/O)CC#N, C6H7NO3:

Rotational constants (GHz): 2.410, 0.675, 0.567

17
CC(=O)O/C=C(/O)CC#N
C -2.119 1.606 1.550
C -0.854 1.764 0.768
O -0.233 2.779 0.615
O -0.481 0.569 0.231
C 0.690 0.567 -0.507
C 1.122 -0.578 -1.032
O 2.272 -0.691 -1.756
C 0.406 -1.885 -0.916
C 1.126 -2.828 -0.055
N 1.680 -3.573 0.633
H -2.912 1.249 0.896
H -2.394 2.560 1.983
H -1.975 0.864 2.332
H 1.191 1.518 -0.604
H 2.760 0.136 -1.723
H -0.589 -1.728 -0.508
H 0.310 -2.330 -1.907

CC(=O)O/C=C(\O)CC(F)F, C6H8F2O3:

Rotational constants (GHz): 2.780, 0.422, 0.399

19
CC(=O)O/C=C(\O)CC(F)F
C -1.439 1.721 -2.994
C -0.872 1.827 -1.614
O -0.616 2.839 -1.025
O -0.672 0.586 -1.087
C -0.132 0.525 0.191
C -0.036 -0.679 0.751
O -0.443 -1.822 0.129
C 0.529 -0.922 2.104
C 1.784 -1.760 2.050
F 2.779 -1.071 1.434
F 2.203 -2.022 3.316
H -1.608 2.716 -3.388
H -0.746 1.178 -3.633
H -2.373 1.165 -2.966
H 0.181 1.449 0.642
H -0.768 -1.587 -0.746
H 0.770 0.020 2.593
H -0.198 -1.459 2.714
H 1.656 -2.706 1.529

CC(=O)O/C=C(/O)CCC#N, C7H9NO3:

Rotational constants (GHz): 1.493, 0.844, 0.622

20
CC(=O)O/C=C(/O)CCC#N
C -3.016 0.724 0.275
C -1.741 1.439 -0.037
O -1.480 2.581 0.219
O -0.864 0.594 -0.649
C 0.421 1.078 -0.818
C 1.427 0.205 -0.852
O 2.737 0.580 -0.999
C 1.282 -1.270 -0.688
C 1.514 -1.704 0.767
C 0.436 -1.237 1.640
N -0.442 -0.869 2.296
H -3.781 1.447 0.534
H -3.328 0.112 -0.566
H -2.826 0.067 1.124
H 0.526 2.149 -0.893
H 2.797 1.539 -0.997
H 0.293 -1.582 -1.010
H 2.025 -1.759 -1.317
H 2.459 -1.305 1.133
H 1.562 -2.790 0.837

CC(=O)O/C=C(/O)CCCO, C7H12O4:

Rotational constants (GHz): 1.470, 0.747, 0.542

23
CC(=O)O/C=C(/O)CCCO
C -1.805 -0.644 -2.795
C -1.193 0.603 -2.239
O -1.085 1.657 -2.800
O -0.750 0.384 -0.970
C -0.113 1.450 -0.336
C 0.170 1.345 0.962
O 0.858 2.318 1.634
C -0.168 0.183 1.834
C 1.027 -0.741 2.089
C 1.594 -1.348 0.816
O 0.625 -2.076 0.077
H -1.064 -1.441 -2.810
H -2.627 -0.966 -2.159
H -2.163 -0.449 -3.799
H 0.122 2.293 -0.967
H 1.098 3.022 1.026
H -0.979 -0.382 1.379
H -0.533 0.577 2.783
H 1.819 -0.185 2.596
H 0.707 -1.543 2.754
H 2.038 -0.566 0.192
H 2.381 -2.056 1.067
H 0.040 -1.433 -0.335